## Geometry, calculated (gas phase, Å, at the energy minimum)

17
C4H7NO4S
C 0.2382 -1.1465 -0.7898
H 1.8740 1.9578 2.2092
C 1.3233 1.1215 0.6628
H -1.5031 0.8588 2.0658
C -2.0716 0.8731 1.1404
N 0.2784 1.1096 -0.2423
H -2.2646 -0.1349 0.7922
H 0.1047 -1.8089 -2.8107
H 0.2905 -3.1017 -1.5920
S -1.2094 1.8560 -0.0973
O 0.4436 0.1390 -1.2410
O 1.0878 1.9981 1.6531
H -3.0110 1.4027 1.3006
C 0.5902 -2.1020 -1.8834
O 2.3138 0.4494 0.5630
O -0.1516 -1.4048 0.3092
H 1.6667 -2.0670 -2.0399
SMILES: CSN(OC(C)=O)C(=O)O

26
C8H13NO3Si
C -1.9129 -0.6918 1.9111
H -1.9821 -0.5663 -2.1049
C -0.6686 1.9987 0.1325
O 0.2041 3.0037 -0.0709
H 4.5153 0.2826 -0.0135
O -1.8453 2.1794 0.3562
C 2.9731 0.3599 -1.5402
C 3.4794 0.3806 -0.2839
C -0.0217 -2.1219 -0.0277
H -3.0617 -1.5213 -1.0877
H -2.5114 0.2028 2.0754
H -2.5580 -1.5642 2.0296
H 3.4163 0.2529 -2.5124
H 0.4802 -2.0793 -0.9948
H -0.5995 -3.0472 0.0099
C -2.4477 -0.6193 -1.1202
H -1.1413 -0.7398 2.6804
H 0.7432 -2.1712 0.7471
Si -1.1604 -0.6727 0.2148
C 2.3607 0.5559 0.5917
H -3.0983 0.2447 -0.9980
H 2.3602 0.6243 1.6646
H -0.3185 3.8101 -0.0011
N -0.0949 0.7572 0.0648
O 1.6215 0.5097 -1.5169
C 1.2684 0.6325 -0.2057
SMILES: C[Si](C)(C)N(C(=O)O)c1ccco1

26
C6H15NO3Si
H 0.7582 -2.3734 2.5917
H 0.1722 -2.2070 0.2371
H -0.5975 2.7158 0.0128
O 2.9682 0.2216 0.4386
C 0.6385 -1.3782 2.1493
Si -0.7770 0.3626 -0.7184
H -2.1244 -1.2512 0.6348
C -0.6318 0.6501 -2.5485
H 2.5977 2.1158 -0.7086
H 2.2778 -0.3413 2.2474
O 1.7506 1.6624 -0.7755
C -2.0206 -0.9923 -0.4186
H -1.6038 0.9301 -2.9589
H -1.3562 1.7199 1.2561
C -1.2987 1.9007 0.1821
H -1.7873 -1.9002 -0.9754
C 0.8856 -1.5004 0.6561
H 0.0755 1.4453 -2.7735
H -2.9938 -0.6399 -0.7660
H -2.2841 2.2223 -0.1599
C 1.9049 0.5101 -0.0799
H -0.3885 -1.0555 2.3329
N 0.7680 -0.2262 -0.0602
H -0.3028 -0.2559 -3.0590
H 1.8865 -1.8930 0.4804
O 1.4827 -0.4422 2.7832
SMILES: C[Si](C)(C)N(CCO)C(=O)O

24
C5H14N2O2Si
C 1.2263 1.8298 0.2850
H 1.7855 -0.3025 2.6970
H -2.0105 -1.7299 -1.0936
H 2.2492 1.9827 0.6341
H 0.5279 -1.5046 2.4049
H -2.5671 1.6701 1.4734
H -2.1509 0.0791 -2.5550
O -1.7263 1.2437 1.2750
H 1.1857 2.1237 -0.7648
Si 0.7411 0.0467 0.4982
H -0.5410 0.0649 -2.8554
H 1.7411 -2.0839 -0.3331
C -1.9817 0.4234 0.2213
N -1.3316 -0.5117 -2.6010
C 1.9253 -1.0182 -0.4702
H 1.9078 -0.8032 -1.5394
H 0.5721 2.4915 0.8495
C 0.7844 -0.4511 2.2880
H 0.0849 0.1383 2.8779
H -0.2769 -1.8217 -1.4016
N -0.8694 -0.2424 -0.1865
O -3.0895 0.3358 -0.2638
H 2.9366 -0.8133 -0.1132
C -1.1232 -1.1474 -1.3266
SMILES: C[Si](C)(C)N(CN)C(=O)O

24
C8H10BNO4
C -1.0861 1.9281 -0.9581
C 0.6243 0.2151 -1.0588
O 0.9708 -3.7800 0.6186
O 2.0147 -0.0455 2.1520
N 0.7933 -1.4929 0.6863
H 0.3870 1.7707 -2.5089
H -1.0756 3.7108 -2.1585
O 2.4247 -2.3703 2.3179
C 0.1455 -0.3402 0.1188
C 0.4785 -2.7382 0.2213
H 2.1256 -3.1963 1.9049
C 0.0075 1.3399 -1.5917
H 2.6670 -0.0179 2.8538
O -0.4539 -2.7211 -0.7432
H -1.2939 -0.1971 1.6933
C -1.7665 3.1295 -1.5511
H 1.4770 -0.2320 -1.5506
H -2.3860 1.8087 0.7439
B 1.7825 -1.3253 1.7561
C -1.5455 1.3610 0.2300
C -0.9376 0.2339 0.7680
H -0.5894 -3.6453 -0.9805
H -2.5970 2.8271 -2.1902
H -2.1669 3.7772 -0.7735
SMILES: Cc1ccc(N(B(O)O)C(=O)O)cc1